# Proton affinities (calculated, isolated molecules, 298.15 K, ±3 kJ/mol)

## CC(=O)Nc1cccc(OCC(F)(F)F)c1

ion formed: atom, proton affinity (kJ/mol)
- CC(=[OH+])Nc1cccc(OCC(F)(F)F)c1: O, 875.8
- CC(=O)Nc1cccc([OH+]CC(F)(F)F)c1: O, 763.9

## CC(=O)Nc1cccc(OCC2CC2)c1

- CC(=[OH+])Nc1cccc(OCC2CC2)c1: O, 907.4
- CC(=O)Nc1cccc([OH+]CC2CC2)c1: O, 837.6

## CC(=O)Nc1cccc(OCC=O)c1

- CC(=[OH+])Nc1cccc(OCC=O)c1: O, 912.6
- CC(=O)Nc1cccc([OH+]CC=O)c1: O, 818.8

## CC(=O)Nc1cccc(OCF)c1

- CC(=[OH+])Nc1cccc(OCF)c1: O, 883.7
- CC(=O)Nc1cccc([OH+]CF)c1: O, 768.1

## CC(=O)Nc1cccc(OCN(C)C)c1

- CC(=O)Nc1cccc(OC[NH+](C)C)c1: N, 987.6
- CC(=[OH+])Nc1cccc(OCN(C)C)c1: O, 908.9

## CC(=O)Nc1cccc(OCS)c1

- CC(=[OH+])Nc1cccc(OCS)c1: O, 899.9
- CC(=O)Nc1cccc([OH+]CS)c1: O, 807.1

## CC(=O)Nc1cccc(OC[N+](=O)[O-])c1

- CC(=[OH+])Nc1cccc(OC[N+](=O)[O-])c1: O, 878.8
- CC(=O)Nc1cccc([OH+]C[N+](=O)[O-])c1: O, 766.3

## CC(=O)Nc1cccc(OCc2ccccc2)c1

- CC(=[OH+])Nc1cccc(OCc2ccccc2)c1: O, 908.9
- CC(=O)Nc1cccc([OH+]Cc2ccccc2)c1: O, 835.9